Bond lengths and angles (calculated, isolated molecules, atoms numbered as in the SMILES, hydrogens last):

NN[C@H]1C[C@H]2SC[C@@H]21:

bond	length (Å)
N1-N2	1.426
N2-C3	1.434
C3-C4	1.582
C4-C5	1.543
C5-S6	1.863
S6-C7	1.882
C7-C8	1.543
C8-C3	1.580
C8-C5	1.489

angle	value (degrees)
N1-N2-C3	113.1
N2-C3-C4	116.6
N2-C3-C8	121.7
C4-C3-C8	84.5
C3-C4-C5	84.3
C4-C5-S6	147.7
C4-C5-C8	89.0
S6-C5-C8	89.2
C5-S6-C7	73.3
S6-C7-C8	86.9
C7-C8-C3	149.8
C7-C8-C5	95.0
C3-C8-C5	86.2

NN[C@H]1C[C@@H]2SC[C@H]12:

bond	length (Å)
N1-N2	1.425
N2-C3	1.446
C3-C4	1.545
C4-C5	1.534
C5-S6	1.837
S6-C7	1.838
C7-C8	1.527
C8-C3	1.551
C8-C5	1.556

angle	value (degrees)
N1-N2-C3	113.4
N2-C3-C4	113.5
N2-C3-C8	114.2
C4-C3-C8	90.5
C3-C4-C5	89.1
C4-C5-S6	114.8
C4-C5-C8	90.7
S6-C5-C8	90.3
C5-S6-C7	78.8
S6-C7-C8	91.2
C7-C8-C3	115.4
C7-C8-C5	98.3
C3-C8-C5	88.1

OCC/C=C/c1cccc(Br)c1:

bond	length (Å)
O1-C2	1.415
C2-C3	1.526
C3-C4	1.495
C4=C5	1.339
C5-C6	1.469
C6:C7	1.397
C7:C8	1.389
C8:C9	1.389
C9:C10	1.390
C10-Br11	1.890
C10:C12	1.384
C12:C6	1.399

angle	value (degrees)
O1-C2-C3	111.9
C2-C3-C4	110.9
C3-C4-C5	123.7
C4-C5-C6	126.5
C5-C6-C7	119.0
C5-C6-C12	122.3
C7-C6-C12	118.6
C6-C7-C8	120.9
C7-C8-C9	120.5
C8-C9-C10	118.4
C9-C10-Br11	119.1
C9-C10-C12	121.9
Br11-C10-C12	119.0
C10-C12-C6	119.7